# Bond dissociation enthalpies, calculated (gas phase, 298.15 K, ±0.5 kcal/mol)

## CC(=O)CC=CCl

| bond | radicals formed | bond dissociation enthalpy (kcal/mol) |
| --- | --- | --- |
| C-C | C[C]=O (acetyl radical) + [CH2]C=CCl | 67.9 |
| C-H | CC(=O)[CH]C=CCl + [H] (hydrogen atom) | 80.2 |
| C-C | [CH3] (methyl radical) + O=[C]CC=CCl | 85.4 |
| C-Cl | [CH]=CCC(C)=O + [Cl] (chlorine atom) | 96.0 |
| C-H | [CH2]C(=O)CC=CCl + [H] (hydrogen atom) | 96.4 |
| C-C | [CH2]C(C)=O + [CH]=CCl | 96.8 |
| C-H | CC(=O)C[C]=CCl + [H] (hydrogen atom) | 109.9 |
| C-H | CC(=O)CC=[C]Cl + [H] (hydrogen atom) | 110.0 |

## CC(=O)CC=CNC(C)=O

| bond | radicals formed | bond dissociation enthalpy (kcal/mol) |
| --- | --- | --- |
| C-C | C[C]=O (acetyl radical) + [CH2]C=CNC(C)=O | 69.5 |
| C-H | CC(=O)[CH]C=CNC(C)=O + [H] (hydrogen atom) | 80.3 |
| C-N | CC(=O)CC=C[NH] + C[C]=O (acetyl radical) | 83.6 |
| C-C | [CH3] (methyl radical) + CC(=O)NC=CC[C]=O | 86.7 |
| C-C | CC(=O)CC=CN[C]=O + [CH3] (methyl radical) | 90.0 |
| C-H | [CH2]C(=O)CC=CNC(C)=O + [H] (hydrogen atom) | 96.2 |
| N-H | CC(=O)CC=C[N]C(C)=O + [H] (hydrogen atom) | 97.4 |
| C-H | [CH2]C(=O)NC=CCC(C)=O + [H] (hydrogen atom) | 97.8 |
| C-C | [CH2]C(C)=O + [CH]=CNC(C)=O | 99.3 |
| C-H | CC(=O)CC=[C]NC(C)=O + [H] (hydrogen atom) | 111.3 |
| C-H | CC(=O)C[C]=CNC(C)=O + [H] (hydrogen atom) | 112.0 |
| C-N | [CH]=CCC(C)=O + CC([NH])=O | 113.3 |

## CC(=O)CC=CN[N+](=O)[O-]

| bond | radicals formed | bond dissociation enthalpy (kcal/mol) |
| --- | --- | --- |
| N-N | CC(=O)CC=C[NH] + O=[N+][O-] | 35.4 |
| C-C | C[C]=O (acetyl radical) + [CH2]C=CN[N+](=O)[O-] | 69.2 |
| C-H | CC(=O)[CH]C=CN[N+](=O)[O-] + [H] (hydrogen atom) | 81.0 |
| C-C | [CH3] (methyl radical) + O=[C]CC=CN[N+](=O)[O-] | 87.0 |
| N-H | CC(=O)CC=C[N][N+](=O)[O-] + [H] (hydrogen atom) | 88.4 |
| C-H | [CH2]C(=O)CC=CN[N+](=O)[O-] + [H] (hydrogen atom) | 96.2 |
| C-C | [CH2]C(C)=O + [CH]=CN[N+](=O)[O-] | 99.8 |
| C-N | [CH]=CCC(C)=O + [NH][N+](=O)[O-] | 106.2 |
| C-H | CC(=O)CC=[C]N[N+](=O)[O-] + [H] (hydrogen atom) | 111.0 |
| C-H | CC(=O)C[C]=CN[N+](=O)[O-] + [H] (hydrogen atom) | 111.6 |

## CC(=O)CC=CP(C)(C)=O

| bond | radicals formed | bond dissociation enthalpy (kcal/mol) |
| --- | --- | --- |
| C-C | C[C]=O (acetyl radical) + [CH2]C=CP(C)(C)=O | 69.9 |
| C-H | CC(=O)[CH]C=CP(C)(C)=O + [H] (hydrogen atom) | 82.8 |
| C-C | [CH3] (methyl radical) + CP(C)(=O)C=CC[C]=O | 86.2 |
| C-P | CC(=O)CC=C[P](C)=O + [CH3] (methyl radical) | 86.3 |
| C-C | [CH2]C(C)=O + [CH]=CP(C)(C)=O | 96.1 |
| C-P | [CH]=CCC(C)=O + C[P](C)=O | 97.8 |
| C-H | [CH2]C(=O)CC=CP(C)(C)=O + [H] (hydrogen atom) | 98.2 |
| C-H | [CH2]P(C)(=O)C=CCC(C)=O + [H] (hydrogen atom) | 102.8 |
| C-H | CC(=O)C[C]=CP(C)(C)=O + [H] (hydrogen atom) | 105.4 |
| C-H | CC(=O)CC=[C]P(C)(C)=O + [H] (hydrogen atom) | 106.7 |